Enthalpies of isomers (calculated, isolated molecules, 298.15 K):

**C7H14NO2P (±0.9 kJ/mol)**

isomer: relative enthalpy (kJ/mol)
CP(C)[C@H]1CC[C@H]([N+](=O)[O-])C1: 0.0
CP(C)[C@H]1CC[C@@H]([N+](=O)[O-])C1: 1.5

**C5H5NO2 (±0.8 kJ/mol)**

N#C[C@H]1C[C@@H]1C(=O)O: 0.0
N#C[C@H]1C[C@H]1C(=O)O: 12.2

**C12H10ClF3 (±3 kJ/mol)**

C#CC[C@H](Cl)Cc1ccc(C(F)(F)F)cc1: 1.3
CC#C[C@H](Cl)Cc1ccc(C(F)(F)F)cc1: 0.0
C#CCC[C@H](Cl)c1ccc(C(F)(F)F)cc1: 5.4

**C10H15N3O2S (±1.1 kJ/mol)**

CC(=O)N[C@]12NCS[C@@H]1CC[C@H](O)[C@H]2C#N: 23.6
CC(=O)N[C@]12NCS[C@@H]1CC[C@H](O)[C@@H]2C#N: 30.2
CC(=O)N[C@]12NCS[C@H]1CC[C@@H](O)[C@@H]2C#N: 0.0
CC(=O)N[C@]12NCS[C@H]1CC[C@@H](O)[C@H]2C#N: 28.8

**C8H15ClO (±0.8 kJ/mol)**

CC(C)(C)[C@H]1CO[C@@H](Cl)C1: 2.2
CC(C)(C)[C@H]1CO[C@H](Cl)C1: 0.0

**C16H30N2O (±1.2 kJ/mol)**

CCO[C@H]1CNCC[C@@H](C[C@H]2CC[C@H]3NCC[C@H]23)C1: 45.3
CCO[C@H]1CNCC[C@H](C[C@@H]2CC[C@H]3NCC[C@@H]23)C1: 5.2
CCO[C@H]1CNCC[C@H](C[C@H]2CC[C@@H]3NCC[C@H]23)C1: 0.0
CCO[C@H]1CNCC[C@H](C[C@@H]2CC[C@H]3NCC[C@H]23)C1: 55.9